Bonds broken and formed (calculated, gas phase, 298.15 K, bond dissociation enthalpies in kJ/mol, from a machine-learned potential, ±3 kJ/mol)

CC(C)C1CC(C(F)(F)F)c2nccnc21 + chloromethane, CCl → methane, C + CC(C)C1CC(C(F)(F)F)c2nc(Cl)cnc21; broken H-C in CC(C)C1CC(C(F)(F)F)c2nccnc21 453.7, C-Cl in chloromethane, CCl 349.7; formed H-C in methane, C 438.0, C-Cl in CC(C)C1CC(C(F)(F)F)c2nc(Cl)cnc21 388.1; ΔH 803.4 - 826.1 = -22.7 kJ/mol